## Bond strengths (calculated, isolated molecules, 298.15 K, ±0.5 kcal/mol)

### C=CC([N+](=O)[O-])S(C)=O

| bond | radicals formed | bond dissociation enthalpy (kcal/mol) |
| --- | --- | --- |
| C-H | [CH]=CC([N+](=O)[O-])S(C)=O + [H] | 112.3 |
| C-H | C=[C]C([N+](=O)[O-])S(C)=O + [H] | 110.8 |
| C-H | [CH2]S(=O)C(C=C)[N+](=O)[O-] + [H] | 101.7 |
| C-C | [CH]=C + CS(=O)[CH][N+](=O)[O-] | 99.2 |
| C-H | C=C[C]([N+](=O)[O-])S(C)=O + [H] | 84.0 |
| C-S | C=CC([S]=O)[N+](=O)[O-] + [CH3] | 56.0 |
| C-N | C=C[CH]S(C)=O + O=[N+][O-] | 41.8 |
| C-S | C=C[CH][N+](=O)[O-] + C[S]=O | 33.9 |

### C=CCC(C=C)S(C)=O

| bond | radicals formed | bond dissociation enthalpy (kcal/mol) |
| --- | --- | --- |
| C-H | [CH]=CC(CC=C)S(C)=O + [H] | 111.6 |
| C-H | [CH]=CCC(C=C)S(C)=O + [H] | 111.3 |
| C-H | C=[C]CC(C=C)S(C)=O + [H] | 108.3 |
| C-H | C=[C]C(CC=C)S(C)=O + [H] | 107.4 |
| C-H | [CH2]S(=O)C(C=C)CC=C + [H] | 101.2 |
| C-C | C=CC[CH]S(C)=O + [CH]=C | 99.4 |
| C-C | [CH]=C + [CH2]C(C=C)S(C)=O | 99.4 |
| C-H | C=C[CH]C(C=C)S(C)=O + [H] | 84.8 |
| C-H | C=CC[C](C=C)S(C)=O + [H] | 83.8 |
| C-C | [CH2]C=C + C=C[CH]S(C)=O | 60.9 |
| C-S | C=CCC(C=C)[S]=O + [CH3] | 54.9 |
| C-S | C=C[CH]CC=C + C[S]=O | 40.4 |

### C=CC(C#CC)SC#N

| bond | radicals formed | bond dissociation enthalpy (kcal/mol) |
| --- | --- | --- |
| C-C | [C]#CC(C=C)SC#N + [CH3] | 127.6 |
| C-H | [CH]=CC(C#CC)SC#N + [H] | 112.1 |
| C-H | C=[C]C(C#CC)SC#N + [H] | 111.1 |
| C-C | C=C[CH]SC#N + [C]#CC | 106.9 |
| C-S | C=CC([S])C#CC + [C]#N | 102.9 |
| C-H | [CH2]C#CC(C=C)SC#N + [H] | 91.5 |
| C-C | [CH]=C + CC#C[CH]SC#N | 86.6 |
| C-H | C=C[C](C#CC)SC#N + [H] | 76.5 |
| C-S | C=C[CH]C#CC + N#C[S] | 47.9 |

### C=CC(C)SC#N

| bond | radicals formed | bond dissociation enthalpy (kcal/mol) |
| --- | --- | --- |
| C-H | [CH]=CC(C)SC#N + [H] | 111.4 |
| C-H | C=[C]C(C)SC#N + [H] | 107.9 |
| C-S | C=CC(C)[S] + [C]#N | 102.7 |
| C-H | [CH2]C(C=C)SC#N + [H] | 101.3 |
| C-C | [CH]=C + C[CH]SC#N | 96.3 |
| C-H | C=C[C](C)SC#N + [H] | 83.0 |
| C-C | C=C[CH]SC#N + [CH3] | 75.1 |
| C-S | C=C[CH]C + N#C[S] | 56.6 |

### C=CC(C=C)SC#N

| bond | radicals formed | bond dissociation enthalpy (kcal/mol) |
| --- | --- | --- |
| C-H | [CH]=CC(C=C)SC#N + [H] | 111.7 |
| C-H | C=[C]C(C=C)SC#N + [H] | 107.7 |
| C-S | C=CC([S])C=C + [C]#N | 101.7 |
| C-C | [CH]=C + C=C[CH]SC#N | 84.7 |
| C-H | C=C[C](C=C)SC#N + [H] | 77.2 |
| C-S | C=C[CH]C=C + N#C[S] | 46.4 |

### C=CC(C=O)SC#N

| bond | radicals formed | bond dissociation enthalpy (kcal/mol) |
| --- | --- | --- |
| C-H | [CH]=CC(C=O)SC#N + [H] | 112.4 |
| C-H | C=[C]C(C=O)SC#N + [H] | 109.3 |
| C-S | C=CC([S])C=O + [C]#N | 99.8 |
| C-H | C=CC([C]=O)SC#N + [H] | 89.3 |
| C-C | [CH]=C + N#CS[CH]C=O | 85.8 |
| C-H | C=C[C](C=O)SC#N + [H] | 77.6 |
| C-C | C=C[CH]SC#N + [CH]=O | 64.3 |
| C-S | C=C[CH]C=O + N#C[S] | 47.8 |